# Heats of reaction, calculated (gas phase, 298.15 K, from a machine-learned potential, ±0.03 eV)

| reaction | type | heat of reaction (eV) | ΔG (eV) | log10 K |
| --- | --- | --- | --- | --- |
| CC(=O)CC(C)C(O)OC(F)(F)F ⇌ CC(=O)CC(C)=COC(F)(F)F + O | reverse of the addition of water to the C=C bond | 0.767 | 0.233 | -3.9 |
| CC(=COC(F)(F)F)CC(C)(O)O ⇌ CC(=O)CC(C)=COC(F)(F)F + O | reverse of the hydration of the carbonyl group | 0.270 | -0.249 | 4.2 |
| COC(C)(O)CC(C)=COC(F)(F)F ⇌ CC(=O)CC(C)=COC(F)(F)F + CO | reverse of the addition of methanol to the carbonyl group | 0.415 | -0.174 | 2.9 |
| CC(=O)CC(C)(Cl)COC(F)(F)F ⇌ CC(=O)CC(C)=COC(F)(F)F + Cl | reverse of the addition of hydrogen chloride to the C=C bond | 0.647 | 0.147 | -2.5 |